Geometry, computed (isolated molecules, Å, at the energy minimum)

39
C10H24N3OP
H 1.85 0.90 0.95
H 0.22 -0.66 -5.14
H 2.39 0.51 -1.26
C -2.28 -1.66 1.89
H -1.79 0.08 -1.41
H -0.63 1.07 3.07
C 1.53 -0.06 -0.88
H -3.11 -0.94 -0.85
H 0.66 2.77 2.03
H -2.74 0.55 0.02
H -0.50 1.92 -0.67
H 1.64 -0.50 3.99
C -0.02 -0.03 1.30
C 0.33 2.04 0.04
H 2.55 -0.21 2.67
H 1.03 2.75 -0.39
C -0.18 2.44 1.42
H 2.61 -1.75 -1.22
H -1.83 1.10 1.79
H -0.91 3.25 1.38
O 0.53 -0.06 -1.89
H -3.05 -2.34 1.54
C 0.98 0.69 0.33
H 1.16 -1.60 1.81
H -1.72 -2.15 2.69
H -1.01 -0.79 -3.88
H -2.76 -0.77 2.30
C -2.30 -0.29 -0.53
C 0.99 -0.56 -3.14
N 1.62 -0.10 3.06
N 0.67 -0.86 2.31
C -0.09 -0.29 -4.17
C -0.76 1.14 1.99
N 2.01 -1.37 -0.51
P -1.16 -1.29 0.49
H 1.22 -2.00 -0.40
H 1.19 -1.63 -3.07
H -0.28 0.78 -4.24
H 1.92 -0.06 -3.41

Structure: CCO[C@H](N)[C@H]1CCC[C@@]1(NN)P(C)C

46
C13H27N3O2S
H 2.96 1.46 -2.49
H -3.30 0.05 1.56
H 0.71 2.58 1.97
H -1.77 1.06 -3.33
C 0.62 0.58 1.60
H -0.49 -3.73 -3.54
H 1.73 2.15 -1.44
H 2.30 -0.52 0.79
C -2.25 -0.13 1.32
H -2.23 -0.99 0.64
H -1.93 -4.49 -2.84
C 0.00 -0.19 -0.81
H -2.09 -3.26 -4.10
H -0.99 -2.79 -1.29
H 0.20 1.84 -0.12
N 3.44 1.46 -0.49
H 0.20 -1.53 1.70
C -1.47 -0.49 2.58
N -1.03 1.05 -2.64
O -1.02 -1.30 -2.73
H -0.05 -1.17 -0.33
H -2.08 -0.20 -1.39
C 0.02 -0.64 2.31
N 0.37 1.76 2.46
H -2.20 1.39 -0.24
C -0.16 0.89 0.29
C -1.51 -3.56 -3.23
C 2.93 1.55 0.87
H -0.15 1.04 -3.14
H 3.79 1.73 1.51
C 2.46 1.35 -1.53
O 1.23 1.69 3.61
C 2.13 0.36 1.42
C -1.11 -0.16 -1.87
H 0.56 -0.79 3.24
H -1.62 0.30 3.32
S 1.59 -0.26 -1.73
H 2.52 0.11 2.41
C -1.64 1.10 0.65
H 4.11 0.71 -0.56
H 2.34 2.47 0.92
H 0.60 1.77 4.34
C -1.56 -2.48 -2.17
H -1.86 -1.41 3.02
H -2.59 -2.29 -1.85
H -1.71 1.93 1.34

Structure: CCO[C@H](N)[C@H]1SCNCC[C@]2(NO)CCCC[C@H]12

46
C13H27N3O2S
H 1.46 1.77 -1.78
C 2.18 1.37 2.22
C 1.84 -0.09 2.54
H -0.24 3.55 -1.80
H -0.13 -3.95 0.30
H 1.44 2.04 2.67
C -0.02 2.75 0.19
O 1.66 -0.12 -1.52
H 0.48 -1.60 1.85
H -1.46 4.06 -0.66
H 3.14 1.65 2.64
C 0.03 0.29 0.87
C -2.95 1.79 -0.94
S -2.67 0.76 0.60
H -0.63 2.71 1.09
N -1.81 2.27 -1.64
H -0.37 0.78 1.76
H 2.77 -0.66 2.68
H 1.01 -3.56 -2.52
C -0.89 3.19 -1.00
H 2.85 0.84 0.25
H -3.36 -1.36 -0.38
N 0.88 1.07 -1.34
H -1.06 0.06 -0.97
C -1.21 -0.20 0.08
H -1.34 -2.15 1.04
H 1.22 -5.00 -1.52
H -1.05 -4.03 -1.22
H 1.66 -1.13 0.65
H 0.70 3.56 0.34
C 0.78 1.41 0.10
H 2.57 2.57 0.44
H 1.30 -0.14 3.49
H 0.98 -0.82 -1.53
H -3.54 1.18 -1.63
C 2.19 1.58 0.71
C 1.01 -0.75 1.43
H -1.29 1.54 -2.10
C -1.42 -1.71 0.04
C -0.18 -3.58 -0.74
H -3.01 -2.95 -0.28
C 1.08 -3.92 -1.49
N -2.66 -2.06 -0.61
H -3.56 2.61 -0.58
H 1.95 -3.47 -1.02
O -0.31 -2.17 -0.72

Structure: CCO[C@H](N)[C@H]1SCNCC[C@@]2(NO)CCCC[C@H]12

46
C13H27N3O2S
C -0.58 -2.27 -1.63
N 3.24 -0.03 -0.74
H -2.37 -2.92 0.24
H -0.39 -2.04 -2.68
H 2.00 1.62 -0.82
C -1.53 -1.29 1.34
H -1.82 0.54 -0.52
N -1.83 1.03 0.37
H 2.10 1.58 -4.97
C -0.29 0.22 3.74
H -0.06 0.12 -1.18
H 2.41 -0.05 1.62
H 0.45 2.20 -5.05
C 1.09 1.44 -4.61
H 3.26 -0.99 -1.07
H -3.44 1.85 0.94
H 1.83 -0.07 4.05
H -2.26 0.72 2.99
H 1.26 -1.30 2.00
H -3.29 -1.41 0.12
C -1.05 0.19 1.30
O 1.91 0.55 -2.57
C 1.05 1.55 -3.10
C 1.39 -0.22 1.95
C -1.22 0.82 2.69
H 1.40 1.46 3.30
H 4.01 0.46 -1.17
H -2.44 -1.57 -1.89
S 0.91 -1.94 -0.66
H 0.59 1.45 0.87
H -0.47 0.70 4.71
C 1.16 0.39 3.32
H -1.00 1.89 2.60
H -2.24 -1.39 2.17
C -2.28 -1.83 0.12
H 0.03 1.42 -2.74
H -0.51 -0.84 3.88
H 0.74 0.46 -4.92
O -3.23 0.94 0.72
C 0.78 -0.12 -0.53
H 1.39 2.54 -2.77
C 2.00 0.57 -1.15
N -1.72 -1.50 -1.19
H -0.72 -3.36 -1.54
C 0.44 0.36 0.89
H -0.69 -1.93 1.58

Structure: CCO[C@H](N)[C@H]1SCNCC[C@@]2(NO)CCCC[C@@H]12

45
C15H23N5O2
H 1.78 1.15 2.46
C 0.36 0.14 1.44
H 0.70 -2.48 0.97
H 2.74 -0.53 0.58
H 1.27 1.91 1.10
H -2.05 -0.69 1.47
C -0.62 -0.18 -2.73
H -0.64 -3.81 -0.74
C -0.64 1.01 -0.65
H 0.65 -0.80 1.91
C 0.28 -1.24 -0.73
N -1.33 3.40 -2.05
H 0.63 3.88 -2.71
N -0.30 5.17 -1.27
C -1.54 5.00 -0.74
H 0.19 -2.14 -2.68
H 0.80 -4.60 -0.09
O 2.82 -1.83 2.02
N 3.16 -1.46 0.66
C -1.61 2.13 -2.69
H -0.89 1.88 -0.06
H -0.84 -0.23 -3.79
O -0.71 0.73 2.17
H -2.70 2.02 -2.68
N 1.51 1.01 1.49
C -0.21 4.13 -2.09
C 2.47 -2.39 -0.21
H 2.88 -3.38 -0.01
H -1.29 -0.61 4.44
C 0.94 -2.45 -0.10
H -1.29 2.19 -3.73
H -1.97 5.67 -0.01
C -0.03 -1.26 -2.09
N -2.20 3.94 -1.17
H 0.83 -3.92 -1.71
C 0.45 -3.77 -0.70
H 2.75 -2.12 -1.23
C -0.02 -0.07 -0.01
H 3.69 -1.97 2.41
C -1.53 -1.14 3.52
C -1.80 -0.16 2.40
C -0.94 0.97 -2.00
H -0.70 -1.81 3.29
H -2.41 -1.76 3.69
H -2.64 0.48 2.65

Structure: CCO[C@H](N)c1cc(Cn2cncn2)ccc1[C@@H](C)CNO

22
C5H9N5O3
N 0.48 1.78 1.48
C -1.75 1.16 -0.39
H -1.81 2.14 0.09
O -0.40 0.71 -0.39
C 2.61 -1.96 0.06
H -1.59 1.92 -2.39
H -0.60 0.03 1.54
N 0.12 -2.43 -0.06
N 3.33 -0.90 0.47
O -0.95 -2.05 0.40
C 1.28 -1.63 0.19
C -2.21 1.23 -1.83
H 3.05 -2.88 -0.29
O 0.30 -3.45 -0.71
H -3.24 1.56 -1.88
C 0.11 0.55 0.89
N 1.26 -0.38 0.69
H -2.14 0.24 -2.29
H 0.73 1.67 2.45
H 1.27 2.19 0.99
N 2.51 0.06 0.83
H -2.36 0.45 0.18

Structure: CCO[C@H](N)n1nncc1[N+](=O)[O-]